# Electron affinities of radicals (computed, isolated molecules, 298.15 K, ±0.5 kcal/mol)

{"radical": "COCC=C[CH]S(C)(=O)=O", "anion": "COCC=C[CH-]S(C)(=O)=O", "electron_affinity_kcal_per_mol": 52.1}
{"radical": "[CH2]S(=O)(=O)CC=CCOC", "anion": "[CH2-]S(=O)(=O)CC=CCOC", "electron_affinity_kcal_per_mol": 55.4}